# Conformers of CC(C)(C)C(=O)C(=O)C(C)(C)C, calculated (gas phase, atoms numbered as in the SMILES, hydrogens last, machine-learned potential, ±0.4 kJ/mol)

conformer	shape	relative energy (kJ/mol)
1	C1-C2-C5-O6 -94°; C2-C5-C7-O8 -51°; C5-C7-C9-C10 -39°	0.00
2	C1-C2-C5-O6 -160°; C2-C5-C7-O8 -73°; C5-C7-C9-C10 -103°	8.55